Calculated positions (Å), relaxed molecules. Atoms in the order of the SMILES, hydrogens last

C#CC[C@H](Br)CN:

atom x y z
C1 -2.220 1.300 -1.319
C2 -1.702 0.791 -0.356
C3 -1.058 0.135 0.780
C4 -0.103 -0.950 0.294
Br5 0.535 -1.957 1.851
C6 1.089 -0.418 -0.479
N7 1.843 0.541 0.314
H8 -2.684 1.762 -2.154
H9 -1.815 -0.305 1.426
H10 -0.494 0.866 1.359
H11 -0.633 -1.688 -0.302
H12 0.688 0.102 -1.351
H13 1.676 -1.268 -0.837
H14 2.365 0.061 1.037
H15 2.511 1.029 -0.265

Nc1ccc(/C=C\OC(F)(F)F)cc1:

atom x y z
N1 1.877 3.247 -1.754
C2 1.042 2.238 -1.279
C3 -0.241 2.068 -1.801
C4 -1.039 1.024 -1.364
C5 -0.599 0.111 -0.399
C6 -1.514 -0.955 -0.001
C7 -1.357 -1.956 0.865
O8 -0.175 -2.130 1.576
C9 -0.138 -3.204 2.385
F10 -0.305 -4.347 1.717
F11 -1.084 -3.163 3.325
F12 1.041 -3.229 2.973
C13 0.692 0.290 0.117
C14 1.495 1.333 -0.316
H15 2.601 3.527 -1.115
H16 1.396 4.041 -2.142
H17 -0.609 2.755 -2.552
H18 -2.033 0.913 -1.780
H19 -2.485 -0.943 -0.479
H20 -2.129 -2.681 1.067
H21 1.074 -0.386 0.865
H22 2.489 1.448 0.096

C=CC/C=C/C=C/CC(C)=O:

atom x y z
C1 -4.865 -0.829 -1.172
C2 -3.877 -0.326 -0.434
C3 -3.010 0.827 -0.853
C4 -1.575 0.416 -0.990
C5 -0.567 0.917 -0.265
C6 0.813 0.493 -0.415
C7 1.833 0.993 0.294
C8 3.257 0.546 0.149
C9 3.713 -0.151 1.423
C10 3.282 -1.584 1.592
O11 4.364 0.434 2.259
H12 -5.453 -1.668 -0.831
H13 -5.111 -0.408 -2.138
H14 -3.648 -0.772 0.528
H15 -3.082 1.632 -0.118
H16 -3.379 1.215 -1.805
H17 -1.363 -0.356 -1.725
H18 -0.772 1.685 0.475
H19 1.011 -0.272 -1.161
H20 1.642 1.759 1.040
H21 3.341 -0.139 -0.697
H22 3.915 1.399 -0.008
H23 3.794 -2.202 0.853
H24 3.527 -1.931 2.591
H25 2.212 -1.677 1.408

CC#C[C@H]1C[C@H]1C(F)(F)F:

atom x y z
C1 0.986 1.317 -2.830
C2 0.233 0.992 -1.623
C3 -0.375 0.709 -0.621
C4 -1.106 0.388 0.576
C5 -1.563 -1.026 0.842
C6 -0.486 -0.425 1.690
C7 0.913 -0.936 1.599
F8 1.137 -1.848 2.558
F9 1.186 -1.521 0.431
F10 1.809 0.041 1.777
H11 1.240 2.375 -2.852
H12 0.409 1.085 -3.722
H13 1.911 0.746 -2.863
H14 -1.765 1.169 0.927
H15 -1.257 -1.767 0.121
H16 -2.532 -1.171 1.292
H17 -0.736 -0.128 2.698

CCc1ccc(-c2ccc(C#N)cc2)s1:

atom x y z
C1 2.614 -3.748 0.060
C2 3.201 -2.349 0.232
C3 2.238 -1.258 -0.118
C4 2.334 -0.332 -1.119
C5 1.228 0.554 -1.173
C6 0.288 0.301 -0.208
C7 -0.970 1.005 0.041
C8 -1.617 0.919 1.279
C9 -2.808 1.588 1.508
C10 -3.374 2.367 0.497
C11 -4.606 3.060 0.728
N12 -5.604 3.619 0.914
C13 -2.738 2.464 -0.743
C14 -1.554 1.783 -0.966
S15 0.775 -1.041 0.764
H16 2.281 -3.902 -0.966
H17 3.356 -4.508 0.300
H18 1.757 -3.894 0.715
H19 4.076 -2.230 -0.409
H20 3.545 -2.222 1.260
H21 3.178 -0.289 -1.793
H22 1.143 1.364 -1.882
H23 -1.178 0.334 2.075
H24 -3.300 1.518 2.467
H25 -3.184 3.059 -1.527
H26 -1.084 1.842 -1.937

C=C(CN)CO/C=C\OC(F)(F)F:

atom x y z
C1 1.064 -0.579 -2.571
C2 0.520 0.277 -1.705
C3 -0.960 0.534 -1.645
N4 -1.229 1.937 -1.960
C5 1.360 1.047 -0.731
O6 0.954 0.795 0.620
C7 1.219 -0.457 1.045
C8 0.609 -1.002 2.092
O9 -0.345 -0.272 2.792
C10 -1.294 -1.006 3.395
F11 -2.113 -0.184 4.018
F12 -0.784 -1.857 4.292
F13 -2.000 -1.737 2.530
H14 2.132 -0.756 -2.592
H15 0.455 -1.121 -3.281
H16 -1.473 -0.178 -2.299
H17 -1.304 0.355 -0.625
H18 -1.129 2.098 -2.953
H19 -2.176 2.182 -1.710
H20 2.417 0.800 -0.852
H21 1.215 2.115 -0.865
H22 1.989 -1.019 0.530
H23 0.868 -1.973 2.477

C1=C[C@@H]2CC[C@H]1C2:

atom x y z
C1 0.518 1.332 0.762
C2 -0.690 1.451 0.196
C3 -0.858 0.291 -0.762
C4 -1.018 -0.975 0.127
C5 0.380 -1.113 0.787
C6 1.165 0.089 0.190
C7 0.592 0.112 -1.236
H8 0.918 1.922 1.572
H9 -1.464 2.159 0.454
H10 -1.622 0.405 -1.527
H11 -1.819 -0.860 0.853
H12 -1.245 -1.843 -0.492
H13 0.854 -2.052 0.507
H14 0.338 -1.067 1.873
H15 2.245 0.019 0.291
H16 0.753 -0.824 -1.774
H17 0.953 0.955 -1.822

O=C=C/C=C/[SiH3]:

atom x y z
O1 1.632 -2.405 -2.758
C2 1.558 -1.724 -1.823
C3 1.468 -0.948 -0.757
C4 0.215 -0.321 -0.370
C5 0.063 0.476 0.703
Si6 -1.561 1.241 1.134
H7 2.375 -0.803 -0.188
H8 -0.639 -0.528 -1.007
H9 0.937 0.664 1.320
H10 -2.015 0.819 2.475
H11 -1.477 2.716 1.139
H12 -2.556 0.814 0.129